**Computed conformers (isolated molecules, atoms numbered as in the SMILES, hydrogens last, machine-learned potential, ±0.4 kJ/mol)**

**N#Cc1cccc(NC(=O)CC2CC2)c1**

{"conformer": "1", "shape": "C6-C7-N8-C9 2°; C7-N8-C9-O10 -1°; N8-C9-C11-C12 24°; C9-C11-C12-C13 -84°", "energy_above_the_lowest_kj_per_mol": 0.00}
{"conformer": "2", "shape": "C6-C7-N8-C9 180°; C7-N8-C9-O10 0°; N8-C9-C11-C12 25°; C9-C11-C12-C13 -86°", "energy_above_the_lowest_kj_per_mol": 1.59}
{"conformer": "3", "shape": "C6-C7-N8-C9 -3°; C7-N8-C9-O10 1°; N8-C9-C11-C12 -124°; C9-C11-C12-C13 156°", "energy_above_the_lowest_kj_per_mol": 6.33}
{"conformer": "4", "shape": "C6-C7-N8-C9 -5°; C7-N8-C9-O10 3°; N8-C9-C11-C12 -162°; C9-C11-C12-C13 157°", "energy_above_the_lowest_kj_per_mol": 6.84}
{"conformer": "5", "shape": "C6-C7-N8-C9 -178°; C7-N8-C9-O10 1°; N8-C9-C11-C12 116°; C9-C11-C12-C13 -86°", "energy_above_the_lowest_kj_per_mol": 7.64}

**N#Cc1cccc(NC(=O)CCO)c1**

{"conformer": "1", "shape": "C6-C7-N8-C9 2°; C7-N8-C9-O10 0°; N8-C9-C11-C12 44°; C9-C11-C12-O13 -72°; C11-C12-O13-H23 179°; hydrogen bond N8-H···O13 1.96 Å", "energy_above_the_lowest_kj_per_mol": 0.00}
{"conformer": "2", "shape": "C6-C7-N8-C9 1°; C7-N8-C9-O10 -1°; N8-C9-C11-C12 173°; C9-C11-C12-O13 65°; C11-C12-O13-H23 -66°; hydrogen bond O13-H···O10 2.12 Å", "energy_above_the_lowest_kj_per_mol": 0.39}
{"conformer": "3", "shape": "C6-C7-N8-C9 -177°; C7-N8-C9-O10 0°; N8-C9-C11-C12 45°; C9-C11-C12-O13 -72°; C11-C12-O13-H23 179°; hydrogen bond N8-H···O13 1.97 Å", "energy_above_the_lowest_kj_per_mol": 1.47}
{"conformer": "4", "shape": "C6-C7-N8-C9 176°; C7-N8-C9-O10 2°; N8-C9-C11-C12 -175°; C9-C11-C12-O13 -64°; C11-C12-O13-H23 66°; hydrogen bond O13-H···O10 2.14 Å", "energy_above_the_lowest_kj_per_mol": 1.54}